# Conformers of CS(=O)(=O)[C@H]1C[C@@H](C=O)OC1=O, computed (isolated molecules, atoms numbered as in the SMILES, hydrogens last, machine-learned potential, ±0.1 kcal/mol)

conformer	shape	relative energy (kcal/mol)
1	C1-S2-C5-C6 -178°; C6-C7-C8-O9 -60°	0.00
2	C1-S2-C5-C6 -179°; C6-C7-C8-O9 -94°	1.68
3	C1-S2-C5-C6 -178°; C6-C7-C8-O9 113°	4.25
4	C1-S2-C5-C6 -83°; C6-C7-C8-O9 -91°	4.85